**Conformers, calculated (isolated molecules, atoms numbered as in the SMILES, hydrogens last, ±0.1 kcal/mol)**

C#C[C@@H]1CN[C@@](SC)([C@@H](C)C/C=N/O)[C@@H]1C(F)F

conformer  shape                                                                                                 energy above the lowest (kcal/mol)
1          N5-C6-S7-C8 24°; N5-C6-C9-C10 173°; C6-C9-C11-C12 70°; C9-C11-C12-N13 -126°; C12-N13-O14-H34 178°     0.00
2          N5-C6-S7-C8 66°; N5-C6-C9-C10 52°; C6-C9-C11-C12 164°; C9-C11-C12-N13 116°; C12-N13-O14-H34 -179°     0.03
3          N5-C6-S7-C8 -47°; N5-C6-C9-C10 51°; C6-C9-C11-C12 160°; C9-C11-C12-N13 -9°; C12-N13-O14-H34 179°      2.68
4          N5-C6-S7-C8 -46°; N5-C6-C9-C10 174°; C6-C9-C11-C12 155°; C9-C11-C12-N13 111°; C12-N13-O14-H34 -178°   2.69
5          N5-C6-S7-C8 -22°; N5-C6-C9-C10 -166°; C6-C9-C11-C12 -54°; C9-C11-C12-N13 114°; C12-N13-O14-H34 -178°  3.69

C#C[C@@H]1CN[C@@](SC)([C@@H](C)C/C=N/O)[C@H]1C(F)F

conformer  shape                                                                                                  energy above the lowest (kcal/mol)
1          N5-C6-S7-C8 39°; N5-C6-C9-C10 180°; C6-C9-C11-C12 165°; C9-C11-C12-N13 117°; C12-N13-O14-H34 -179°     0.00
2          N5-C6-S7-C8 36°; N5-C6-C9-C10 179°; C6-C9-C11-C12 63°; C9-C11-C12-N13 91°; C12-N13-O14-H34 -178°       0.76
3          N5-C6-S7-C8 -147°; N5-C6-C9-C10 -177°; C6-C9-C11-C12 176°; C9-C11-C12-N13 121°; C12-N13-O14-H34 -180°  1.31
4          N5-C6-S7-C8 -38°; N5-C6-C9-C10 -162°; C6-C9-C11-C12 -58°; C9-C11-C12-N13 117°; C12-N13-O14-H34 -179°   2.16
5          N5-C6-S7-C8 23°; N5-C6-C9-C10 179°; C6-C9-C11-C12 -76°; C9-C11-C12-N13 139°; C12-N13-O14-H34 -180°     2.74

C#C[C@@H]1CN[C@@](SC)([C@H](C)C/C=N\O)[C@@H]1C(F)F

conformer  shape                                                                                                 energy above the lowest (kcal/mol)
1          N5-C6-S7-C8 158°; N5-C6-C9-C10 67°; C6-C9-C11-C12 -163°; C9-C11-C12-N13 -168°; C12-N13-O14-H34 179°   0.00
2          N5-C6-S7-C8 27°; N5-C6-C9-C10 64°; C6-C9-C11-C12 -173°; C9-C11-C12-N13 -105°; C12-N13-O14-H34 -178°   2.50
3          N5-C6-S7-C8 61°; N5-C6-C9-C10 -164°; C6-C9-C11-C12 -159°; C9-C11-C12-N13 -169°; C12-N13-O14-H34 179°  2.53
4          N5-C6-S7-C8 157°; N5-C6-C9-C10 -62°; C6-C9-C11-C12 -155°; C9-C11-C12-N13 79°; C12-N13-O14-H34 177°    3.08
5          N5-C6-S7-C8 163°; N5-C6-C9-C10 68°; C6-C9-C11-C12 73°; C9-C11-C12-N13 99°; C12-N13-O14-H34 177°       3.64

C#C[C@@H]1CN[C@@]1(C#N)OCC

conformer  shape                                   energy above the lowest (kcal/mol)
1          N5-C6-O9-C10 -65°; C6-O9-C10-C11 177°   0.00
2          N5-C6-O9-C10 171°; C6-O9-C10-C11 -180°  0.73
3          N5-C6-O9-C10 56°; C6-O9-C10-C11 -164°   1.00

C#C[C@@H]1CN[C@]1(C#N)OCC

conformer  shape                                  energy above the lowest (kcal/mol)
1          N5-C6-O9-C10 174°; C6-O9-C10-C11 163°  0.00
2          N5-C6-O9-C10 63°; C6-O9-C10-C11 -177°  0.74
3          N5-C6-O9-C10 74°; C6-O9-C10-C11 -179°  1.21
4          N5-C6-O9-C10 -34°; C6-O9-C10-C11 105°  2.00

C#C[C@@H]1CN[C@@]2(N)CN[C@@H](N)C[C@]2(C(F)F)C1

conformer  shape                                                                                                                                                                                                                                                                                            energy above the lowest (kcal/mol)
1          N5-C6-N7-H23 -70°; N9-C10-N11-H29 -55°; C12-C13-C14-F15 -67°; C2 on C3 equatorial; N7 on C6 axial; C8 on C6 equatorial; C12 on C13 equatorial; C14 on C13 axial; N5 on C6 equatorial; N7 on C6 axial; N11 on C10 axial; C14 on C13 axial; C17 on C13 equatorial                                  0.00
2          N5-C6-N7-H23 49°; N9-C10-N11-H29 48°; C12-C13-C14-F15 -71°                                                                                                                                                                                                                                       2.24
3          N5-C6-N7-H23 -62°; N9-C10-N11-H29 180°; C12-C13-C14-F15 -166°; C2 on C3 equatorial; N7 on C6 axial; C8 on C6 equatorial; C12 on C13 equatorial; C14 on C13 axial; N5 on C6 equatorial; N7 on C6 axial; N11 on C10 axial; C14 on C13 axial; C17 on C13 equatorial                                 2.30
4          N5-C6-N7-H23 -65°; N9-C10-N11-H29 -171°; C12-C13-C14-F15 -71°                                                                                                                                                                                                                                    2.43
5          N5-C6-N7-H23 154°; N9-C10-N11-H29 -159°; C12-C13-C14-F15 66°; C2 on C3 equatorial; N7 on C6 axial; C8 on C6 equatorial; C12 on C13 equatorial; C14 on C13 axial; N5 on C6 equatorial; N7 on C6 axial; N11 on C10 axial; C14 on C13 axial; C17 on C13 equatorial; hydrogen bond N7-H···N9 2.21 Å  4.35